Vibrations (computed, isolated molecules, harmonic)

**CC(C)OC(=O)CCC#N, C7H11NO2**

Harmonic vibrations (cm^-1): 43, 46, 85, 90, 118, 185, 219, 252, 278, 299, 366, 401, 424, 477, 532, 593, 720, 790, 842, 919, 941, 960, 965, 983, 1047, 1083, 1149, 1183, 1198, 1216, 1226, 1319, 1325, 1373, 1387, 1416, 1423, 1430, 1472, 1482, 1491, 1495, 1505, 1519, 1786, 2301, 3046, 3050, 3072, 3086, 3089, 3113, 3123, 3134, 3135, 3138, 3143
Zero-point energy: 4.741 eV
Entropy at 298.15 K (vibrations below 60 cm^-1 counted as 60): 443.0 J/(mol K)
Rotational constants (GHz): 3.980, 0.506, 0.479

**CC(C)OC(=O)CCO, C6H12O3**

Harmonic vibrations (cm^-1): 34, 78, 103, 136, 189, 218, 251, 273, 303, 386, 412, 455, 510, 551, 592, 708, 837, 885, 899, 942, 955, 961, 1001, 1081, 1107, 1150, 1182, 1208, 1216, 1230, 1285, 1370, 1383, 1400, 1415, 1416, 1427, 1442, 1461, 1491, 1495, 1505, 1515, 1519, 1766, 3022, 3046, 3049, 3056, 3090, 3107, 3109, 3123, 3133, 3136, 3143, 3788
Zero-point energy: 4.931 eV
Entropy at 298.15 K (vibrations below 60 cm^-1 counted as 60): 416.8 J/(mol K)
Rotational constants (GHz): 4.048, 0.778, 0.712

**CC(C)OC(=O)CS(C)(=O)=O, C6H12O4S**

Harmonic vibrations (cm^-1): 32, 48, 70, 105, 159, 189, 201, 214, 245, 266, 275, 326, 362, 401, 426, 464, 477, 504, 621, 702, 746, 825, 841, 909, 938, 943, 963, 982, 993, 1000, 1126, 1146, 1183, 1193, 1216, 1247, 1336, 1356, 1376, 1384, 1392, 1418, 1428, 1447, 1459, 1469, 1491, 1493, 1504, 1517, 1778, 3047, 3050, 3064, 3091, 3094, 3126, 3134, 3136, 3143, 3167, 3171, 3184
Zero-point energy: 5.058 eV
Entropy at 298.15 K (vibrations below 60 cm^-1 counted as 60): 466.6 J/(mol K)
Rotational constants (GHz): 2.092, 0.511, 0.505

**CC(C)OC(=O)C[Si](C)(C)C, C8H18O2Si**

Harmonic vibrations (cm^-1): 12, 46, 62, 100, 124, 140, 156, 157, 166, 178, 204, 218, 225, 231, 261, 274, 324, 408, 432, 480, 569, 638, 680, 683, 700, 709, 722, 739, 815, 819, 850, 873, 880, 886, 921, 939, 960, 1003, 1116, 1152, 1166, 1181, 1214, 1290, 1290, 1295, 1299, 1371, 1389, 1413, 1423, 1451, 1456, 1458, 1459, 1469, 1470, 1476, 1491, 1494, 1504, 1519, 1768, 3028, 3029, 3029, 3040, 3046, 3065, 3086, 3110, 3111, 3113, 3114, 3117, 3117, 3118, 3128, 3130, 3134, 3137
Zero-point energy: 6.748 eV
Entropy at 298.15 K (vibrations below 60 cm^-1 counted as 60): 521.5 J/(mol K)
Rotational constants (GHz): 1.649, 0.502, 0.487

**CC(C)OC(=O)Cc1ccc(C#N)cc1, C12H13NO2**

Harmonic vibrations (cm^-1): 9, 18, 36, 78, 96, 131, 148, 186, 217, 248, 268, 296, 340, 398, 407, 421, 430, 457, 485, 548, 556, 626, 656, 693, 727, 797, 834, 838, 855, 884, 914, 941, 959, 969, 976, 991, 1002, 1042, 1125, 1148, 1157, 1182, 1200, 1215, 1218, 1229, 1296, 1315, 1331, 1352, 1375, 1391, 1416, 1426, 1446, 1484, 1490, 1494, 1504, 1518, 1547, 1614, 1660, 1788, 2281, 3045, 3048, 3085, 3087, 3122, 3132, 3136, 3141, 3148, 3189, 3190, 3210, 3211
Zero-point energy: 6.163 eV
Entropy at 298.15 K (vibrations below 60 cm^-1 counted as 60): 506.4 J/(mol K)
Rotational constants (GHz): 1.163, 0.293, 0.273